Reaction thermochemistry (computed, gas phase, 298.15 K, machine-learned potential, ±3 kJ/mol)

reaction	heat of reaction (kJ/mol)	Gibbs energy of reaction (kJ/mol)
OC1CSCS1 → C1=CSCS1 + O	43	-5
OC1CSCS1 → O=C1CSCS1 + [H][H]	48	11
OC1CSCS1 + ClCl → OC1CSC(Cl)S1 + Cl	-115	-113
OC1CSCS1 + OO → O=S1CSCC1O + O	-213	-207
FCCc1cccc(C2CO2)c1 + O[N+](=O)[O-] → O=[N+]([O-])c1cc(CCF)cc(C2CO2)c1 + O	-128	-120
FCCc1cccc(C2CO2)c1 + ClCl → FCCc1cccc(C2(Cl)CO2)c1 + Cl	-125	-121
FCCc1cccc(C2CO2)c1 + O → OCC(O)c1cccc(CCF)c1	-91	-46
FCCc1cccc(C2CO2)c1 + ClCl → FCCc1cccc(C2CO2)c1Cl + Cl	-122	-118
C=C(C)c1cc(C(N)=O)on1 + BrBr → CC(Br)(CBr)c1cc(C(N)=O)on1	-102	-52
C=C(C)c1cc(C(N)=O)on1 + Br → CC(C)(Br)c1cc(C(N)=O)on1	-63	-16
C=C(C)c1cc(C(N)=O)on1 + O → CC(CO)c1cc(C(N)=O)on1	-27	22
C=C(C)c1cc(C(N)=O)on1 + ClCl → C=C(CCl)c1cc(C(N)=O)on1 + Cl	-109	-106
NCCC(C=O)C(=O)NCN + O → NCCC(C=O)C(=O)O + NCN	41	35
NCCC(C=O)C(=O)NCN + C → CCC(C=O)C(=O)NCN + CN	27	15
NCCC(C=O)C(=O)NCN + ClCl → NCNC(=O)C(C=O)C(Cl)CN + Cl	-116	-115
NCCC(C=O)C(=O)NCN + O → NCCC(C(=O)NCN)C(O)O	-47	4